Conformers (calculated, isolated molecules, atoms numbered as in the SMILES, hydrogens last, ±0.1 kcal/mol)

CC/C=C/[C@@H](O)C1CC1

conformer: shape | relative energy (kcal/mol)
1: C1-C2-C3-C4 121°; C3-C4-C5-O6 118°; C4-C5-O6-H18 -49°; C4-C5-C7-C8 -82° | 0.00
2: C1-C2-C3-C4 -116°; C3-C4-C5-O6 119°; C4-C5-O6-H18 -49°; C4-C5-C7-C8 -82° | 0.01
3: C1-C2-C3-C4 119°; C3-C4-C5-O6 117°; C4-C5-O6-H18 -48°; C4-C5-C7-C8 156° | 0.04
4: C1-C2-C3-C4 2°; C3-C4-C5-O6 118°; C4-C5-O6-H18 -49°; C4-C5-C7-C8 -82° | 0.04
5: C1-C2-C3-C4 117°; C3-C4-C5-O6 4°; C4-C5-O6-H18 65°; C4-C5-C7-C8 157° | 0.79

CC/C=C\[C@@H](O)C1CC1

1: C1-C2-C3-C4 111°; C3-C4-C5-O6 120°; C4-C5-O6-H18 -46°; C4-C5-C7-C8 87° | 0.00
2: C1-C2-C3-C4 -120°; C3-C4-C5-O6 131°; C4-C5-O6-H18 166°; C4-C5-C7-C8 92° | 0.10
3: C1-C2-C3-C4 111°; C3-C4-C5-O6 118°; C4-C5-O6-H18 -47°; C4-C5-C7-C8 -154° | 0.23
4: C1-C2-C3-C4 -120°; C3-C4-C5-O6 119°; C4-C5-O6-H18 -45°; C4-C5-C7-C8 -150° | 0.29
5: C1-C2-C3-C4 115°; C3-C4-C5-O6 133°; C4-C5-O6-H18 -56°; C4-C5-C7-C8 -32° | 0.75

C#CNC(=S)Nc1ccc(C)cc1

1: C2-N3-C4-S5 -179°; N3-C4-N6-C7 -179°; C4-N6-C7-C8 168° | 0.00
2: C2-N3-C4-S5 1°; N3-C4-N6-C7 3°; C4-N6-C7-C8 -125° | 2.89
3: C2-N3-C4-S5 1°; N3-C4-N6-C7 4°; C4-N6-C7-C8 -125° | 2.91
4: C2-N3-C4-S5 154°; N3-C4-N6-C7 -29°; C4-N6-C7-C8 145° | 3.11
5: C2-N3-C4-S5 -2°; N3-C4-N6-C7 -180°; C4-N6-C7-C8 132° | 6.15

CC(=O)Oc1ccnc(C(N)=O)n1

1: C1-C2-O4-C5 -180°; C2-O4-C5-C6 44°; N8-C9-C10-N11 0°; C9-C10-N11-H19 -1° | 0.00
2: C1-C2-O4-C5 178°; C2-O4-C5-C6 -47°; N8-C9-C10-N11 -180°; C9-C10-N11-H19 0° | 0.47
3: C1-C2-O4-C5 -172°; C2-O4-C5-C6 -116°; N8-C9-C10-N11 178°; C9-C10-N11-H19 -176° | 0.80
4: C1-C2-O4-C5 39°; C2-O4-C5-C6 -164°; N8-C9-C10-N11 -7°; C9-C10-N11-H19 5° | 1.23
5: C1-C2-O4-C5 -34°; C2-O4-C5-C6 146°; N8-C9-C10-N11 175°; C9-C10-N11-H19 -7° | 3.73